# Computed isomers of C14H18O (gas phase, 298.15 K, machine-learned potential, ±1 kJ/mol)

| isomer | relative enthalpy (kJ/mol) |
| --- | --- |
| C=C[C@@H](CO)C[C@H](C=C)c1ccccc1 | 0 |
| C=C[C@@H](CO)C[C@@H](C=C)c1ccccc1 | 1 |